# Geometry (computed, isolated molecules, Å, at the energy minimum)

38
C10H17B2N3O5S
C 0.06 2.69 1.42
H -0.39 -3.55 1.10
H 0.68 3.27 -0.53
N -1.85 2.24 2.89
H -0.32 -2.00 -2.32
H 2.63 0.05 0.26
N -1.09 1.20 2.72
C -2.65 0.44 -1.56
H -3.01 -0.02 -0.64
C 1.12 3.17 0.47
C 0.51 -3.28 0.54
S -1.26 3.55 2.03
C -1.29 -0.12 -1.92
O -0.88 -1.47 2.05
C -1.32 -1.62 -2.12
H 1.48 4.16 0.76
H 2.86 2.27 1.36
C 0.96 0.33 1.59
C 1.76 0.72 0.32
H 2.93 2.41 -0.39
O -0.41 0.18 -0.82
H -0.90 0.37 -2.81
H 1.66 0.25 2.43
O 0.99 -2.03 0.73
H 2.33 0.82 -2.27
H -3.36 0.25 -2.36
C -0.01 1.42 1.91
N 1.12 -4.04 -0.26
H -0.21 -5.36 0.19
O 1.39 0.64 -2.25
O 0.56 -5.31 -0.39
B 0.28 -1.10 1.45
H -1.70 -2.11 -1.22
B 0.89 0.50 -0.99
H -1.27 -0.71 2.53
H -1.96 -1.88 -2.95
C 2.27 2.16 0.44
H -2.59 1.52 -1.40

Structure: CC(C)OB(O)[C@H]1CCc2snnc2[C@H]1B(O)O/C=N/O

38
C10H17B2N3O5S
N 1.25 2.79 2.29
H -4.21 -0.59 0.67
H -2.25 1.68 0.11
O -1.61 -0.14 0.81
H 2.45 1.76 3.54
B 2.39 0.44 0.68
N 3.33 -0.22 -3.41
H -3.66 2.12 2.13
H 0.19 3.46 0.92
O -0.56 0.69 -1.12
C 0.51 -1.33 0.17
C 1.97 -0.88 -0.10
H 2.63 -1.66 0.31
C -2.63 0.86 0.73
H 3.59 1.12 -0.66
H -4.65 1.00 0.01
H -1.98 1.77 2.56
C -2.89 1.35 2.13
B -0.58 -0.19 -0.06
H 0.25 -3.27 -2.72
C -3.85 0.26 0.08
H -3.22 0.53 2.76
O 0.55 2.59 1.09
C 2.22 -0.84 -1.57
S 2.11 -1.19 -4.02
H 0.23 0.60 -1.66
H -3.62 -0.09 -0.93
C 1.45 -1.51 -2.50
H -0.79 -2.98 -0.39
H 0.93 -3.36 -0.41
O 3.27 1.35 0.23
N 3.25 -0.14 -2.13
O 1.85 0.57 1.94
C 1.89 1.74 2.62
H 0.44 -1.60 1.22
C 0.19 -2.59 -0.66
C 0.24 -2.33 -2.17
H -0.66 -1.78 -2.49

Structure: CC(C)OB(O)[C@H]1CCc2snnc2[C@H]1B(O)O/C=N\O

38
C10H17B2N3O5S
H -0.99 1.12 0.58
O 0.95 -0.35 1.20
O 0.78 0.81 -1.73
C 2.31 -0.51 1.64
O 3.57 1.56 -3.62
N -3.28 2.11 -0.96
O -0.80 2.51 -2.12
C -1.32 0.67 -0.37
O 1.20 -2.16 -0.28
C 2.36 -1.53 2.76
H -1.22 -1.31 -1.23
H -4.16 -1.65 1.09
C 1.66 1.38 -2.58
H 2.72 1.57 1.26
B -0.44 1.39 -1.47
H 2.01 -2.50 2.40
C -2.79 0.92 -0.50
H 1.36 2.28 -3.10
H 3.82 0.81 2.42
H -1.70 2.79 -1.87
B 0.45 -1.13 0.21
H 2.91 -0.85 0.80
C -1.04 -0.85 -0.25
H -1.78 -2.54 0.92
N 2.80 0.83 -2.70
C 2.78 0.86 2.09
S -5.25 0.72 -0.53
H 1.73 -1.21 3.59
H 4.39 1.06 -3.64
H -1.91 -0.98 1.71
H 2.17 1.22 2.91
H 0.80 -2.59 -1.03
N -4.57 2.17 -1.03
C -3.48 -1.39 0.29
C -3.76 -0.00 -0.21
H 3.38 -1.65 3.12
C -2.02 -1.49 0.75
H -3.66 -2.10 -0.53

Structure: CC(C)OB(O)[C@H]1CCc2snnc2[C@@H]1B(O)O/C=N/O

51
C20H29NO
H -0.63 -0.29 0.40
C -0.14 0.96 2.06
H -2.28 0.92 1.86
H 2.11 1.89 -1.91
C -1.09 -1.31 -4.37
H 2.29 0.37 0.95
C 0.93 1.85 2.60
H -2.57 3.26 1.13
C 1.49 -1.53 1.46
H -2.19 -0.48 -1.28
H 2.98 -0.84 2.84
C -0.26 -0.20 -2.33
C -1.79 -0.35 -2.28
C -1.59 2.80 1.10
H -0.76 -2.24 -4.84
H -2.10 1.60 -0.60
H 0.17 -0.99 -1.71
N 2.34 -2.71 3.40
H -1.70 2.01 3.11
C 1.52 -3.73 3.10
H 0.83 2.31 -0.19
H 2.32 2.32 4.12
C 0.31 1.13 -1.87
C 0.05 1.56 -0.41
H 1.55 -4.58 3.77
H -1.62 -0.74 -5.14
C 0.16 0.44 0.63
H 0.04 -4.58 1.80
H -3.07 -1.69 -3.47
H 1.04 -1.01 -3.89
C -2.03 -1.56 -3.18
H 0.01 -2.58 0.31
H -1.72 -2.47 -2.65
C 0.66 -2.61 1.18
H -0.19 0.08 2.72
H -2.26 0.53 -2.72
C -1.51 1.65 2.10
H 1.20 2.73 2.02
C 1.50 -0.30 0.61
H 0.19 0.45 -4.34
H -0.13 1.91 -2.51
C -1.30 2.28 -0.31
H 1.33 0.78 4.37
O 1.71 1.05 -2.15
H 1.76 -0.57 -0.42
C 0.67 -3.73 2.00
H -0.87 3.58 1.36
H -1.32 3.11 -1.02
C 2.31 -1.65 2.59
C 1.56 1.64 3.76
C 0.08 -0.49 -3.80

Structure: C=C[C@H]1CCC[C@H]([C@@H](O)C2CCCC2)[C@H]1Cc1cccnc1